# Bond strengths (computed, gas phase, 298.15 K, some bonds left out, from a machine-learned potential, ±0.5 kcal/mol)

## C=CC(OC(=O)CNC(C)=O)S(C)=O

bond  radicals formed                                      bond dissociation enthalpy (kcal/mol)
C-C   vinyl radical, [CH]=C + CC(=O)NCC(=O)O[CH]S(C)=O     101.8
C-O   C=C[CH]S(C)=O + CC(=O)NCC([O])=O                     74.6
C-C   C=CC(O[C]=O)S(C)=O + [CH2]NC(C)=O                    87.6
C-N   [CH2]C(=O)OC(C=C)S(C)=O + CC([NH])=O                 91.9
C-N   C=CC(OC(=O)C[NH])S(C)=O + acetyl radical, C[C]=O     96.6
C-C   C=CC(OC(=O)CN[C]=O)S(C)=O + methyl radical, [CH3]    89.1
C-S   C=C[CH]OC(=O)CNC(C)=O + C[S]=O                       37.2
C-S   C=CC(OC(=O)CNC(C)=O)[S]=O + methyl radical, [CH3]    55.9
C-H   [CH]=CC(OC(=O)CNC(C)=O)S(C)=O + hydrogen atom, [H]   111.9
C-H   C=[C]C(OC(=O)CNC(C)=O)S(C)=O + hydrogen atom, [H]    110.1
C-H   C=C[C](OC(=O)CNC(C)=O)S(C)=O + hydrogen atom, [H]    86.6
C-H   C=CC(OC(=O)[CH]NC(C)=O)S(C)=O + hydrogen atom, [H]   83.6
N-H   C=CC(OC(=O)C[N]C(C)=O)S(C)=O + hydrogen atom, [H]    108.0
C-H   [CH2]C(=O)NCC(=O)OC(C=C)S(C)=O + hydrogen atom, [H]  98.5
C-H   [CH2]S(=O)C(C=C)OC(=O)CNC(C)=O + hydrogen atom, [H]  102.0

## NC(=O)CC(=S)Cl

bond  radicals formed                         bond dissociation enthalpy (kcal/mol)
C-N   amino radical, [NH2] + O=[C]CC(=S)Cl    97.8
C-C   N[C]=O + [CH2]C(=S)Cl                   68.5
C-C   [CH2]C(N)=O + S=[C]Cl                   79.9
C-Cl  NC(=O)C[C]=S + chlorine atom, [Cl]      76.8
N-H   [NH]C(=O)CC(=S)Cl + hydrogen atom, [H]  112.4
C-H   NC(=O)[CH]C(=S)Cl + hydrogen atom, [H]  82.5

## O=CCCCC(F)(F)F

bond  radicals formed                           bond dissociation enthalpy (kcal/mol)
C-C   formyl radical, [CH]=O + [CH2]CCC(F)(F)F  83.7
C-C   [CH2]C=O + [CH2]CC(F)(F)F                 83.4
C-C   [CH2]CC=O + [CH2]C(F)(F)F                 92.7
C-C   [CH2]CCC=O + F[C](F)F                     101.5
C-F   O=CCCC[C](F)F + fluorine atom, [F]        127.7
C-H   O=[C]CCCC(F)(F)F + hydrogen atom, [H]     89.7
C-H   O=C[CH]CCC(F)(F)F + hydrogen atom, [H]    91.5
C-H   O=CC[CH]CC(F)(F)F + hydrogen atom, [H]    100.0
C-H   O=CCC[CH]C(F)(F)F + hydrogen atom, [H]    101.7

## CC(C)C=NO

bond  radicals formed                      bond dissociation enthalpy (kcal/mol)
C-C   methyl radical, [CH3] + C[CH]C=NO    74.0
C-C   isopropyl radical, C[CH]C + [CH]=NO  95.4
N-O   CC(C)C=[N] + hydroxyl radical, [OH]  61.3
C-H   [CH2]C(C)C=NO + hydrogen atom, [H]   102.1
C-H   C[C](C)C=NO + hydrogen atom, [H]     82.1
C-H   CC(C)[C]=NO + hydrogen atom, [H]     104.2
O-H   CC(C)C=N[O] + hydrogen atom, [H]     84.2

## C#CCC(N)CN(C)C

bond  radicals formed                          bond dissociation enthalpy (kcal/mol)
C-C   [C]#C + [CH2]C(N)CN(C)C                  126.3
C-C   C#C[CH2] + CN(C)C[CH]N                   71.5
C-N   C#CC[CH]CN(C)C + amino radical, [NH2]    88.1
C-C   C#CC[CH]N + [CH2]N(C)C                   76.2
C-N   C#CCC([CH2])N + C[N]C                    80.8
C-N   C#CCC(N)C[N]C + methyl radical, [CH3]    77.8
C-H   [C]#CCC(N)CN(C)C + hydrogen atom, [H]    133.5
C-H   C#C[CH]C(N)CN(C)C + hydrogen atom, [H]   89.8
C-H   C#CC[C](N)CN(C)C + hydrogen atom, [H]    90.2
N-H   C#CCC([NH])CN(C)C + hydrogen atom, [H]   101.5
C-H   C#CCC(N)[CH]N(C)C + hydrogen atom, [H]   93.6
C-H   C#CCC(N)CN([CH2])C + hydrogen atom, [H]  93.3

## FC(F)N=CC=CC(F)(F)F

bond  radicals formed                             bond dissociation enthalpy (kcal/mol)
C-F   fluorine atom, [F] + F[CH]N=CC=CC(F)(F)F    98.4
C-N   F[CH]F + [N]=CC=CC(F)(F)F                   85.2
C-C   [CH]=NC(F)F + [CH]=CC(F)(F)F                107.1
C-C   [CH]=CC=NC(F)F + F[C](F)F                   108.3
C-F   F[C](F)C=CC=NC(F)F + fluorine atom, [F]     109.4
C-H   F[C](F)N=CC=CC(F)(F)F + hydrogen atom, [H]  82.8
C-H   FC(F)N=[C]C=CC(F)(F)F + hydrogen atom, [H]  101.3
C-H   FC(F)N=C[C]=CC(F)(F)F + hydrogen atom, [H]  109.5
C-H   FC(F)N=CC=[C]C(F)(F)F + hydrogen atom, [H]  114.6

## C#Cc1cnc(C#C)nc1

bond  radicals formed                          bond dissociation enthalpy (kcal/mol)
C-C   [C]#C + C#Cc1nc[c]cn1                    141.0
C-C   C#Cc1cn[c]nc1 + [C]#C                    133.6
C-H   [C]#Cc1cnc(C#C)nc1 + hydrogen atom, [H]  132.2
C-H   C#Cc1[c]nc(C#C)nc1 + hydrogen atom, [H]  107.7
C-H   [C]#Cc1ncc(C#C)cn1 + hydrogen atom, [H]  134.1

## COC(=O)COC(=O)C(O)CO

bond  radicals formed                                   bond dissociation enthalpy (kcal/mol)
C-O   methyl radical, [CH3] + [O]C(=O)COC(=O)C(O)CO     90.6
C-O   methoxy radical, C[O] + O=[C]COC(=O)C(O)CO        101.0
C-C   CO[C]=O + [CH2]OC(=O)C(O)CO                       91.8
C-O   [CH2]C(=O)OC + [O]C(=O)C(O)CO                     86.8
C-O   COC(=O)C[O] + O=[C]C(O)CO                         104.3
C-C   COC(=O)CO[C]=O + O[CH]CO                          92.0
C-O   COC(=O)COC(=O)[CH]CO + hydroxyl radical, [OH]     92.8
C-C   COC(=O)COC(=O)[CH]O + [CH2]O                      75.1
C-O   [CH2]C(O)C(=O)OCC(=O)OC + hydroxyl radical, [OH]  97.5
C-H   [CH2]OC(=O)COC(=O)C(O)CO + hydrogen atom, [H]     100.3
C-H   COC(=O)[CH]OC(=O)C(O)CO + hydrogen atom, [H]      94.7
C-H   COC(=O)COC(=O)[C](O)CO + hydrogen atom, [H]       86.4
O-H   COC(=O)COC(=O)C([O])CO + hydrogen atom, [H]       108.6
C-H   COC(=O)COC(=O)C(O)[CH]O + hydrogen atom, [H]      96.1
O-H   COC(=O)COC(=O)C(O)C[O] + hydrogen atom, [H]       108.2